Computed vibrations (gas phase, harmonic)

**OC[C@@H]1C[C@@H](O)CC[C@@H]1B(O)O, C7H15BO4**

Vibrational wavenumbers, cm⁻¹: 69, 86, 127, 170, 181, 198, 209, 218, 270, 298, 333, 353, 397, 433, 449, 474, 520, 578, 616, 648, 693, 773, 807, 814, 838, 882, 910, 961, 997, 1018, 1032, 1042, 1063, 1080, 1102, 1108, 1119, 1139, 1174, 1182, 1206, 1253, 1269, 1300, 1311, 1326, 1352, 1367, 1370, 1387, 1391, 1407, 1422, 1431, 1433, 1437, 1476, 1493, 1505, 1520, 2972, 2984, 3005, 3015, 3037, 3052, 3073, 3077, 3083, 3101, 3104, 3716, 3840, 3842, 3843
Zero-point energy: 146.9 kcal/mol
Entropy at 298.15 K (vibrations below 60 cm^-1 counted as 60): 449.4 J/(mol K)
Rotational constants (GHz): 1.260, 0.765, 0.561

**OC[C@@H]1C[C@H](O)CC[C@@H]1B(O)O, C7H15BO4**

Vibrational wavenumbers, cm⁻¹: 49, 110, 117, 144, 158, 177, 239, 254, 282, 300, 335, 364, 391, 403, 438, 486, 511, 519, 550, 586, 637, 703, 800, 818, 862, 864, 941, 954, 973, 997, 1014, 1024, 1036, 1063, 1084, 1097, 1107, 1116, 1162, 1177, 1223, 1234, 1269, 1289, 1302, 1328, 1354, 1363, 1381, 1389, 1396, 1402, 1410, 1420, 1426, 1440, 1474, 1486, 1498, 1528, 2951, 2965, 2999, 3008, 3015, 3031, 3056, 3058, 3089, 3101, 3151, 3829, 3837, 3859, 3888
Zero-point energy: 146.2 kcal/mol
Entropy at 298.15 K (vibrations below 60 cm^-1 counted as 60): 452.3 J/(mol K)
Rotational constants (GHz): 1.495, 0.674, 0.589

**N#Cc1ccc(-c2ccnc([C@@H]3CO3)n2)cc1, C13H9N3O**

Vibrational wavenumbers, cm⁻¹: 39, 50, 64, 78, 131, 139, 154, 208, 260, 275, 340, 389, 408, 417, 460, 488, 530, 551, 558, 629, 653, 684, 692, 750, 785, 817, 845, 852, 857, 874, 882, 929, 980, 1002, 1005, 1008, 1025, 1039, 1103, 1118, 1122, 1139, 1166, 1177, 1200, 1216, 1223, 1266, 1277, 1304, 1331, 1339, 1408, 1430, 1460, 1489, 1520, 1548, 1592, 1622, 1623, 1660, 2280, 3116, 3179, 3181, 3197, 3205, 3214, 3219, 3219, 3222
Zero-point energy: 121.8 kcal/mol
Entropy at 298.15 K (vibrations below 60 cm^-1 counted as 60): 491.6 J/(mol K)
Rotational constants (GHz): 1.097, 0.233, 0.196

**O=C1N[C@@H](OC(F)(F)F)[C@@H]1[SiH3], C4H6F3NO2Si**

Vibrational wavenumbers, cm⁻¹: 37, 49, 93, 115, 118, 129, 206, 274, 340, 416, 445, 481, 529, 578, 594, 615, 653, 676, 707, 763, 847, 903, 936, 953, 963, 967, 1002, 1066, 1078, 1142, 1159, 1192, 1219, 1270, 1306, 1320, 1396, 1427, 1872, 2259, 2265, 2289, 3098, 3109, 3627
Zero-point energy: 66.4 kcal/mol
Entropy at 298.15 K (vibrations below 60 cm^-1 counted as 60): 444.1 J/(mol K)
Rotational constants (GHz): 1.725, 0.538, 0.457

**COCC(=O)N(C)CC(=O)O, C6H11NO4**

Vibrational wavenumbers, cm⁻¹: 50, 53, 89, 98, 117, 137, 159, 183, 261, 307, 317, 405, 415, 433, 481, 511, 581, 638, 651, 740, 795, 879, 951, 981, 1014, 1053, 1133, 1154, 1165, 1184, 1190, 1224, 1269, 1307, 1314, 1340, 1377, 1424, 1443, 1468, 1479, 1487, 1502, 1503, 1509, 1513, 1534, 1731, 1832, 3017, 3039, 3046, 3054, 3087, 3103, 3106, 3149, 3153, 3177, 3773
Zero-point energy: 113.1 kcal/mol
Entropy at 298.15 K (vibrations below 60 cm^-1 counted as 60): 457.7 J/(mol K)
Rotational constants (GHz): 1.409, 1.000, 0.729

**CP(C)CO[SiH2]B(O)O, C3H12BO3PSi**

Vibrational wavenumbers, cm⁻¹: 14, 35, 49, 71, 126, 145, 178, 188, 214, 248, 254, 280, 353, 376, 403, 583, 585, 637, 670, 674, 718, 731, 733, 781, 811, 836, 872, 920, 941, 967, 986, 1024, 1054, 1093, 1272, 1312, 1313, 1322, 1344, 1410, 1464, 1469, 1470, 1482, 1482, 2214, 2220, 2998, 3035, 3037, 3050, 3126, 3127, 3128, 3129, 3820, 3824
Zero-point energy: 100.9 kcal/mol
Entropy at 298.15 K (vibrations below 60 cm^-1 counted as 60): 479.3 J/(mol K)
Rotational constants (GHz): 2.195, 0.512, 0.470